**Isomers, calculated (gas phase, 298.15 K)**

**C10H11ClOS (±0.02 eV)**

isomer: enthalpy above the lowest of these (eV)
C=C[C@@H](OC/C=C/Cl)c1cccs1: 1.014
CSCO/C=C\c1ccc(Cl)cc1: 0.000
C=C[C@@H](c1ccc(Cl)cc1)[S@](C)=O: 0.330
C[S@@](=O)[C@@H]1C[C@H]1c1ccc(Cl)cc1: 0.514

**C16H25NOSi (±0.04 eV)**

CC(C)c1ccc(/C=N/[C@@H]2CCO2)c([Si](C)(C)C)c1: 1.462
C=CC[Si](C)(C)[C@@H]1C[C@H](C)C[C@@H]2Cc3nocc3[C@@H]21: 2.303
CNc1c(C(C)=O)ccc2c1C[C@@H]([Si](C)(C)C)CC2: 0.000

**C6H7NO2 (±0.008 eV)**

C[C@@H]1C(=O)OC[C@H]1C#N: 0.000
C[C@@H]1C(=O)OC[C@@H]1C#N: 0.047